Computed conformers (isolated molecules, atoms numbered as in the SMILES, hydrogens last, ±0.1 kcal/mol)

N#Cc1ccc([SiH2]CO)cc1:

conformer  shape                                                     energy above the lowest (kcal/mol)
1          C5-C6-Si7-C8 -54°; C6-Si7-C8-O9 62°; Si7-C8-O9-H18 179°   0.00
2          C5-C6-Si7-C8 -95°; C6-Si7-C8-O9 -53°; Si7-C8-O9-H18 63°   0.67
3          C5-C6-Si7-C8 88°; C6-Si7-C8-O9 -180°; Si7-C8-O9-H18 179°  0.82

N#Cc1ccc([C@@](N)(C#N)C[N+](=O)[O-])cc1:

conformer  shape                                                                                                          energy above the lowest (kcal/mol)
1          C5-C6-C7-N8 35°; C6-C7-N8-H19 177°; C6-C7-C11-N12 -177°; C7-C11-N12-O13 171°; hydrogen bond N8-H···O14 2.18 Å  0.00
2          C5-C6-C7-N8 26°; C6-C7-N8-H19 -176°; C6-C7-C11-N12 71°; C7-C11-N12-O13 99°                                     1.93
3          C5-C6-C7-N8 -168°; C6-C7-N8-H19 -81°; C6-C7-C11-N12 54°; C7-C11-N12-O13 59°; hydrogen bond N8-H···O13 2.16 Å   2.81
4          C5-C6-C7-N8 -119°; C6-C7-N8-H19 72°; C6-C7-C11-N12 -46°; C7-C11-N12-O13 135°                                   4.12
5          C5-C6-C7-N8 11°; C6-C7-N8-H19 -82°; C6-C7-C11-N12 174°; C7-C11-N12-O13 85°                                     4.26